Distorted molecules, calculated positions (Å) and forces (eV/Å, ±0.009). Atoms in the order of the SMILES, hydrogens last

CCc1cccc(O)c1

Energy above the relaxed shape: 0.17 eV

19
positions, forces
C 2.34 1.34 0.22 -0.03 -0.02 -0.01
C 1.18 1.03 1.16 0.04 -0.01 0.00
C 0.16 0.13 0.50 0.01 0.16 0.01
C 0.29 -1.25 0.57 -0.02 -0.05 -0.02
C -0.63 -2.07 -0.08 0.03 -0.01 0.02
C -1.68 -1.52 -0.80 0.01 0.02 0.01
C -1.82 -0.14 -0.86 -0.05 0.13 -0.03
O -2.83 0.47 -1.54 -0.02 -0.04 0.00
C -0.90 0.69 -0.21 -0.30 2.54 -0.14
H 1.98 1.84 -0.68 0.00 0.00 0.00
H 2.84 0.42 -0.09 0.00 0.00 0.00
H 3.07 1.98 0.70 0.01 0.02 0.01
H 0.70 1.96 1.47 -0.01 -0.01 0.00
H 1.55 0.55 2.06 0.00 0.01 -0.01
H 1.10 -1.69 1.12 0.00 0.01 0.00
H -0.53 -3.15 -0.03 0.00 0.01 0.00
H -2.40 -2.16 -1.30 0.00 0.01 0.00
H -3.40 -0.20 -1.92 0.01 0.02 0.00
H -1.04 1.87 -0.28 0.33 -2.76 0.15

CC[C@H](Br)C1CC1

Energy above the relaxed shape: 0.68 eV

18
positions, forces
C 1.51 0.02 -2.20 0.02 0.01 -0.01
C 0.64 -0.62 -1.13 0.75 0.08 0.39
C 0.48 0.22 0.13 0.20 -0.26 0.31
Br 2.58 0.47 1.20 -2.24 -0.26 -1.18
C -0.49 -0.36 1.10 0.97 0.01 0.22
C -1.94 0.02 0.95 -0.05 0.24 0.01
C -1.14 0.54 2.11 -0.11 -0.01 0.00
H 1.11 1.00 -2.49 0.01 0.00 0.00
H 1.54 -0.60 -3.09 -0.01 0.01 -0.01
H 2.53 0.16 -1.84 -0.02 -0.01 0.04
H -0.37 -0.78 -1.51 -0.06 0.07 0.11
H 1.03 -1.60 -0.85 -0.04 -0.01 -0.04
H 0.20 1.24 -0.12 0.53 0.18 0.26
H -0.28 -1.37 1.41 -0.04 0.00 -0.01
H -2.68 -0.74 1.14 0.06 -0.05 -0.04
H -2.19 0.72 0.17 -0.02 0.02 0.00
H -0.85 1.58 2.10 0.02 -0.01 -0.02
H -1.34 0.13 3.09 0.01 -0.02 -0.02

O=C(O)[C@H]1C[C@H]1/C=C/OC(F)(F)F

Energy above the relaxed shape: 1.39 eV

20
positions, forces
O 1.48 2.43 0.52 -3.57 -0.71 -8.01
C 0.91 2.29 -0.80 2.57 0.99 6.14
O 0.22 3.28 -1.40 0.77 -0.71 1.03
C 0.98 1.09 -1.65 0.19 0.43 0.63
C 2.06 0.08 -1.36 0.01 -0.14 0.13
C 0.65 -0.27 -1.03 0.10 -0.15 0.09
C 0.21 -0.38 0.37 -0.02 -0.02 0.05
C -0.74 -1.23 0.73 0.01 0.00 -0.06
O -1.10 -1.34 2.07 -0.02 -0.02 -0.02
C -2.26 -1.97 2.31 0.03 0.02 0.04
F -3.29 -1.36 1.72 0.00 -0.01 0.00
F -2.46 -1.97 3.61 0.00 0.00 -0.02
F -2.26 -3.23 1.87 0.00 0.00 -0.01
H 0.22 4.02 -0.78 0.02 0.07 0.08
H 0.67 1.23 -2.67 -0.03 0.11 0.01
H 2.71 0.33 -0.53 -0.04 0.04 -0.02
H 2.54 -0.40 -2.20 -0.02 0.01 -0.04
H 0.16 -0.94 -1.72 -0.01 0.03 -0.02
H 0.67 0.25 1.12 0.03 0.05 -0.02
H -1.26 -1.89 0.05 -0.01 0.00 0.02